## Enthalpies of isomers of C6H11NO3, computed (gas phase, 298.15 K, machine-learned potential, ±0.2 kcal/mol)

isomer	ΔH relative to the lowest isomer listed (kcal/mol)
NC/C=C(/O)CCC(=O)O	4.7
NC/C=C(\O)CCC(=O)O	0.0